# Calculated enthalpies of isomers (isolated molecules, 298.15 K, ±1.2 kJ/mol)

## C10H12ClN7

{"isomer": "Cl[C@@H](N[C@@]12NCN[C@@H]1N2)n1cnc2ncccc21", "relative_enthalpy_kj_per_mol": 5}
{"isomer": "Cl[C@@H](N[C@]12NCN[C@H]1N2)n1cnc2ncccc21", "relative_enthalpy_kj_per_mol": 0}

## C3H10BNO2Si

{"isomer": "C/N=C(/C[SiH3])B(O)O", "relative_enthalpy_kj_per_mol": 27}
{"isomer": "C/N=C(\\C[SiH3])B(O)O", "relative_enthalpy_kj_per_mol": 0}

## C12H9N7

{"isomer": "C(=C/n1ncnn1)/N=C\\c1nncc2ccccc12", "relative_enthalpy_kj_per_mol": 29}
{"isomer": "C(=C\\n1ncnn1)/N=C/c1nncc2ccccc12", "relative_enthalpy_kj_per_mol": 0}
{"isomer": "C(=C/n1ncnn1)/N=C/c1nncc2ccccc12", "relative_enthalpy_kj_per_mol": 7}
{"isomer": "C(=N/C=C/n1ncnn1)/c1nncc2ccccc12", "relative_enthalpy_kj_per_mol": 25}